## Enthalpies of isomers, calculated (gas phase, 298.15 K)

### C10H12F2N4O4 (±0.3 kcal/mol)

isomer: enthalpy above the lowest of these (kcal/mol)
- NC[C@@H]1Nc2c(C(=O)O)[nH]c(C(F)F)c2C[C@H]1[N+](=O)[O-]: 0.0
- NC[C@@H]1Nc2c(C(=O)O)[nH]c(C(F)F)c2C[C@@H]1[N+](=O)[O-]: 0.4

### C10H8F3NO (±0.2 kcal/mol)

- FC(F)(F)O/C=C\C=C\c1ccncc1: 0.0
- FC(F)(F)O/C=C\C=C/c1ccncc1: 2.3
- FC(F)(F)O/C=C/C=C\c1ccncc1: 2.7
- FC(F)(F)O/C=C/C=C/c1ccncc1: 0.5

### C13H17NO3S (±0.8 kcal/mol)

- C[S@@](=O)[C@H]1CC[C@H](c2ccc([N+](=O)[O-])cc2)CC1: 25.7
- CC(C)(C)CC(=S)OCc1ccc([N+](=O)[O-])cc1: 21.9
- C=C[C@@H](N/C=C\S(C)(=O)=O)c1ccc(OC)cc1: 0.0

### C13H13FO2 (±0.7 kcal/mol)

- CC(=O)O[C@@H]1CCC=C1c1ccc(F)cc1: 6.6
- O=C(O)CC1=CCC[C@@H]1c1ccc(F)cc1: 1.7
- O=C(O)[C@@H]1C=CCC[C@H]1c1ccc(F)cc1: 1.0
- O=C(O)[C@@H]1CCC=C[C@H]1c1ccc(F)cc1: 0.0

### C6H8N2 (±0.18 kcal/mol)

- N#C/C=C/[C@@H]1C[C@H]1N: 1.8
- N#C/C=C\[C@@H]1C[C@H]1N: 1.5
- N#C/C=C/[C@@H]1C[C@@H]1N: 0.7
- N#C/C=C\[C@@H]1C[C@@H]1N: 0.0

### C12H18N4OS2 (±0.3 kcal/mol)

- c1nonc1S[C@@H]1CCS[C@H]2CC[C@@H]3NCNC[C@]321: 16.4
- c1nonc1S[C@@H]1CCS[C@@H]2CC[C@H]3NCNC[C@@]321: 15.3
- c1nonc1S[C@@H]1CCS[C@@H]2CC[C@@H]3NCNC[C@]321: 0.4
- c1nonc1S[C@@H]1CCS[C@H]2CC[C@H]3NCNC[C@@]231: 0.0